# Computed bonds broken and formed (gas phase, 298.15 K, bond dissociation enthalpies in kcal/mol, ±0.5 kcal/mol)

CCC(=O)OCCN + methane, C -> propane, CCC + NCCOC=O: ΔH 10.0 kcal/mol
  broken: C-C in CCC(=O)OCCN 93.2, C-H in methane, C 104.7
  formed: C-C in propane, CCC 89.0, C-H in NCCOC=O 98.9

CCC(=O)OCCO + water, O -> O=C(CCO)OCCO + hydrogen, [H][H]: ΔH 20.2 kcal/mol
  broken: C-H in CCC(=O)OCCO 103.1, O-H in water, O 118.6
  formed: C-O in O=C(CCO)OCCO 97.4, H-H in hydrogen, [H][H] 104.1

CCC(=O)OCF + ammonia, N -> NCF + propionic acid, CCC(=O)O: ΔH -4.2 kcal/mol
  broken: C-O in CCC(=O)OCF 94.1, N-H in ammonia, N 107.2
  formed: C-N in NCF 95.8, O-H in propionic acid, CCC(=O)O 109.7